# Calculated bond strengths (isolated molecules, 298.15 K, some bonds left out, machine-learned potential, ±2 kJ/mol)

## Nc1ccc(Br)s1

bond	radicals formed	bond dissociation enthalpy (kJ/mol)
C-H	Nc1c[c]c(Br)s1 + [H] (hydrogen atom)	487
C-H	Nc1[c]cc(Br)s1 + [H] (hydrogen atom)	485
C-N	[NH2] (amino radical) + Brc1cc[c]s1	438
C-Br	Nc1cc[c]s1 + [Br] (bromine atom)	350
N-H	[NH]c1ccc(Br)s1 + [H] (hydrogen atom)	335

## CCC(CC(C)C)=NC

bond	radicals formed	bond dissociation enthalpy (kJ/mol)
C-H	[CH2]C(C)CC(CC)=NC + [H] (hydrogen atom)	425
C-H	[CH2]CC(CC(C)C)=NC + [H] (hydrogen atom)	423
C-H	CCC(C[C](C)C)=NC + [H] (hydrogen atom)	404
C-C	C[CH]CC(CC)=NC + [CH3] (methyl radical)	371
C-H	CCC([CH]C(C)C)=NC + [H] (hydrogen atom)	369
C-H	C[CH]C(CC(C)C)=NC + [H] (hydrogen atom)	369
C-H	[CH2]N=C(CC)CC(C)C + [H] (hydrogen atom)	365
C-C	CC[C]=NC + [CH2]C(C)C	357
C-C	[CH2]C (ethyl radical) + CN=[C]CC(C)C	354
C-C	[CH3] (methyl radical) + [CH2]C(CC(C)C)=NC	330
C-C	[CH2]C(CC)=NC + C[CH]C (isopropyl radical)	322
C-N	CCC(=[N])CC(C)C + [CH3] (methyl radical)	298

## CN(C)CCCCC#N

bond	radicals formed	bond dissociation enthalpy (kJ/mol)
C-C	[CH2]CCCN(C)C + [C]#N	512
C-H	CN(C)CC[CH]CC#N + [H] (hydrogen atom)	420
C-H	CN(C)C[CH]CCC#N + [H] (hydrogen atom)	415
C-H	CN(C)CCC[CH]C#N + [H] (hydrogen atom)	390
C-H	[CH2]N(C)CCCCC#N + [H] (hydrogen atom)	388
C-H	CN(C)[CH]CCCC#N + [H] (hydrogen atom)	386
C-C	[CH2]CN(C)C + [CH2]CC#N	383
C-C	[CH2]CCN(C)C + [CH2]C#N	353
C-C	[CH2]N(C)C + [CH2]CCC#N	344
C-N	C[N]C + [CH2]CCCC#N	335
C-N	[CH3] (methyl radical) + C[N]CCCCC#N	328

## C=CCCCON=O

bond	radicals formed	bond dissociation enthalpy (kJ/mol)
C-H	[CH]=CCCCON=O + [H] (hydrogen atom)	466
C-H	C=[C]CCCON=O + [H] (hydrogen atom)	450
C-C	[CH]=C (vinyl radical) + [CH2]CCON=O	422
C-H	C=CC[CH]CON=O + [H] (hydrogen atom)	419
C-H	C=CCC[CH]ON=O + [H] (hydrogen atom)	405
C-C	[CH2]CC=C + [CH2]ON=O	370
C-H	C=C[CH]CCON=O + [H] (hydrogen atom)	359
C-C	[CH2]C=C (allyl radical) + [CH2]CON=O	318
C-O	[CH2]CCC=C + [O]N=O	254
N-O	C=CCCC[O] + [N]=O	174

## C=C(C)C(N)(O)COC

bond	radicals formed	bond dissociation enthalpy (kJ/mol)
C-H	[CH]=C(C)C(N)(O)COC + [H] (hydrogen atom)	469
O-H	C=C(C)C(N)([O])COC + [H] (hydrogen atom)	451
N-H	C=C(C)C([NH])(O)COC + [H] (hydrogen atom)	435
C-C	C=[C]C(N)(O)COC + [CH3] (methyl radical)	426
C-H	C=C(C)C(N)(O)[CH]OC + [H] (hydrogen atom)	407
C-H	[CH2]OCC(N)(O)C(=C)C + [H] (hydrogen atom)	406
C-C	C=[C]C + COC[C](N)O	394
C-O	[CH2]C(N)(O)C(=C)C + C[O] (methoxy radical)	371
C-H	[CH2]C(=C)C(N)(O)COC + [H] (hydrogen atom)	369
C-O	C=C(C)C(N)(O)C[O] + [CH3] (methyl radical)	351
C-O	C=C(C)[C](N)COC + [OH] (hydroxyl radical)	347
C-N	C=C(C)[C](O)COC + [NH2] (amino radical)	316
C-C	C=C(C)[C](N)O + [CH2]OC	295

## CCCC(=O)C=CCF

bond	radicals formed	bond dissociation enthalpy (kJ/mol)
C-H	CCCC(=O)[C]=CCF + [H] (hydrogen atom)	462
C-H	CCCC(=O)C=[C]CF + [H] (hydrogen atom)	461
C-C	[CH]=CC(=O)CCC + [CH2]F	428
C-H	[CH2]CCC(=O)C=CCF + [H] (hydrogen atom)	424
C-H	C[CH]CC(=O)C=CCF + [H] (hydrogen atom)	413
C-C	CCC[C]=O + [CH]=CCF	405
C-F	[CH2]C=CC(=O)CCC + [F] (fluorine atom)	395
C-H	CC[CH]C(=O)C=CCF + [H] (hydrogen atom)	381
C-C	[CH3] (methyl radical) + [CH2]CC(=O)C=CCF	374
C-C	[CH2]CC + O=[C]C=CCF	352
C-C	[CH2]C (ethyl radical) + [CH2]C(=O)C=CCF	347
C-H	CCCC(=O)C=C[CH]F + [H] (hydrogen atom)	339

## NC(C=O)C(=O)O

bond	radicals formed	bond dissociation enthalpy (kJ/mol)
C-O	NC([C]=O)C=O + [OH] (hydroxyl radical)	466
N-H	[NH]C(C=O)C(=O)O + [H] (hydrogen atom)	433
C-H	NC([C]=O)C(=O)O + [H] (hydrogen atom)	388
C-N	[NH2] (amino radical) + O=C[CH]C(=O)O	334
C-H	N[C](C=O)C(=O)O + [H] (hydrogen atom)	298
C-C	N[CH]C=O + O=[C]O	285
C-C	N[CH]C(=O)O + [CH]=O (formyl radical)	269

## COC(C)N=O

bond	radicals formed	bond dissociation enthalpy (kJ/mol)
C-H	[CH2]OC(C)N=O + [H] (hydrogen atom)	407
C-H	CO[C](C)N=O + [H] (hydrogen atom)	284
C-C	CO[CH]N=O + [CH3] (methyl radical)	258
C-O	C[O] (methoxy radical) + C[CH]N=O	240
C-N	C[CH]OC + [N]=O	158